# Car of single atoms of H, Na and O, Na8H8O9, calculated

Start (Å):
O -5.98 0.00 -0.01
Na -2.44 -0.03 0.08
O -0.67 0.11 -0.01
H 1.02 0.04 -0.10
Na 2.79 0.04 0.05
O 4.44 -0.04 0.00
H 5.86 0.36 -0.04
Na 5.83 2.05 -0.05
O 4.51 2.30 -0.03
H 2.79 2.58 0.07
Na 2.07 4.14 0.01
O 0.69 4.78 -0.15
H -1.05 4.78 0.04
Na -2.46 4.25 0.04
O -3.37 2.70 0.07
H -4.85 2.48 -0.00
Na -5.97 1.85 0.11
O -1.89 -1.85 0.04
H -5.32 -1.75 -0.03
Na -4.34 -3.24 -0.02
O -2.80 -3.27 0.01
H 5.37 -1.79 -0.03
Na 1.96 -1.75 0.13
O 2.71 -3.03 -0.02
H 4.37 -3.04 -0.01

Relaxed: Na8H8O9
Energy released: 60.7 eV, ±2%

Relaxed positions (Å):
O -5.04 -1.55 0.45
Na -1.39 0.76 -1.23
O 0.91 0.86 -0.97
H 1.33 0.82 -1.83
Na 2.36 0.35 0.65
O 4.34 -0.70 0.06
H 4.81 -1.20 -0.61
Na 5.10 1.27 0.50
O 3.30 2.32 1.00
H 3.29 2.95 1.73
Na 1.44 2.99 -0.17
O -0.04 4.48 0.33
H 0.25 5.33 0.63
Na -2.04 3.83 0.22
O -3.07 2.12 -0.57
H -3.76 2.33 -1.21
Na -3.73 0.14 0.37
O -1.74 -1.00 0.19
H -5.96 -1.72 0.61
Na -3.30 -2.54 -0.27
O -1.78 -1.41 -1.33
H 3.18 -1.64 0.36
Na 0.26 -1.46 -0.56
O 2.23 -1.99 0.57
H 2.34 -2.67 1.24

Heated to 2200 K, 1.5 ps at each temperature: Na3H3O4, Na3H3O3 and Na2H2O2

---

# Cube of single atoms of Cl and Na, Na16Cl2

Start (Å):
Na (2.71, -0.07, -0.06); Na (5.49, -0.05, 0.01); Na (5.81, 2.46, -0.05); Na (5.80, 5.24, 0.01); Na (3.68, 5.70, 0.05); Na (0.87, 5.85, 0.04); Na (0.02, 3.91, 0.01); Na (-0.03, 0.06, 4.18); Na (3.96, 0.04, 5.78); Na (5.74, 0.94, 5.86); Na (5.77, 3.62, 5.87); Na (5.15, 5.87, 5.79); Na (2.51, 5.87, 5.73); Na (-0.08, 5.33, 5.78); Na (-0.05, 2.65, 5.83); Cl (5.81, -0.04, 2.94); Na (5.78, 5.83, 2.91); Cl (0.02, 5.76, 2.89)

Relaxed: Na16Cl2
Energy released: 925 kJ/mol, ±2%

Heated to 2200 K, 1.5 ps at each temperature: Na5Cl, Na3Cl, Na3, 2 Na2 and Na

---

# Tree of single atoms of H and O, H6O5

Start (Å):
O (-0.01, -0.02, -0.07); O (0.03, 0.95, -0.02); O (0.12, 2.87, -0.06); O (-0.02, 3.91, -0.02); O (-0.03, 4.90, 0.10); H (-2.11, 2.21, 0.04); H (-1.01, 1.70, 0.10); H (1.04, 1.75, 0.04); H (2.05, 2.11, -0.03); H (-1.41, 3.84, 0.02); H (1.32, 3.83, -0.04)

Relaxed: HO3, O2, 2 H2 (hydrogen) and H
Energy released: 564 kcal/mol, ±2%

Relaxed positions (Å):
O (-0.24, -1.13, 0.02); O (-0.48, 0.05, 0.02); O (0.23, 3.01, -0.14); O (-0.53, 4.12, -0.30); O (-0.23, 5.33, 0.25); H (-2.99, 2.98, 0.21); H (-2.46, 2.46, 0.21); H (2.41, 1.61, 0.11); H (2.80, 0.98, 0.16); H (-1.47, 3.89, -0.14); H (2.92, 4.75, -0.34)

Heated to 2200 K, 1.5 ps at each temperature: HO2, O2 (oxygen), 2 H2 (hydrogen), O and H